**Electron affinities of radicals, computed (gas phase, 298.15 K, ±0.03 eV)**

| radical | anion | electron affinity (eV) |
| --- | --- | --- |
| [NH]CCOC(=O)c1cccc(C(=O)O)c1 | [NH-]CCOC(=O)c1cccc(C(=O)O)c1 | 1.208 |
| [O]c1cocc1[N+](=O)[O-] | O=[N+]([O-])c1cocc1[O-] | 2.684 |
| NCCOC(=O)c1cccc(C([O])=O)c1 | NCCOC(=O)c1cccc(C(=O)[O-])c1 | 3.853 |